# Reaction energies, computed (gas phase, 298.15 K, ±0.6 kcal/mol)

reaction	reaction enthalpy (kcal/mol)	Gibbs energy of reaction (kcal/mol)	log10 K
C=C(C)C(CN)CC(C)Br → C=CCC(CN)C(=C)C + hydrogen bromide, Br	19.8	8.7	-6.4
C=CCC(Cl)(CN)C(=C)C + hydrogen chloride, Cl → C=CCC(CN)C(=C)C + chlorine, ClCl	31.3	30.0	-22.0
C=CCC(CN)C(C)C → C=CCC(CN)C(=C)C + hydrogen, [H][H]	26.1	17.5	-12.8
C=C(C)C(CN)CCC → C=CCC(CN)C(=C)C + hydrogen, [H][H]	29.8	20.8	-15.2
C=CCC(C(=C)C)C(N)Cl + hydrogen chloride, Cl → C=CCC(CN)C(=C)C + chlorine, ClCl	35.0	33.9	-24.9
C=C(C)C(CN)CCCBr → C=CCC(CN)C(=C)C + hydrogen bromide, Br	16.6	5.7	-4.2
C=CCC(CN)C(C)CCl → C=CCC(CN)C(=C)C + hydrogen chloride, Cl	10.6	-1.0	0.7
C=C(C)C(CN)CC1CC=CCC1 → C=CCC(CN)C(=C)C + 1,3-butadiene, C=CC=C	38.7	23.7	-17.4
COC(=O)CCS(=O)(=O)O + water, O → O=C(O)CCS(=O)(=O)O + methanol, CO	5.7	4.4	-3.2
CNC(=O)CCS(=O)(=O)O + water, O → O=C(O)CCS(=O)(=O)O + methylamine, CN	9.6	8.9	-6.5
CCS(=O)(=O)O + carbon dioxide, O=C=O → O=C(O)CCS(=O)(=O)O	4.7	16.6	-12.2
propionic acid, CCC(=O)O + CS(=O)(=O)O → O=C(O)CCS(=O)(=O)O + methane, C	-5.2	-1.5	1.1
O=C(O)C(Cl)CS(=O)(=O)O + hydrogen chloride, Cl → O=C(O)CCS(=O)(=O)O + chlorine, ClCl	21.2	20.4	-15.0
O=C(O)CC(Cl)S(=O)(=O)O + hydrogen chloride, Cl → O=C(O)CCS(=O)(=O)O + chlorine, ClCl	23.3	22.5	-16.5
CCCS(=O)(=O)O + formic acid, O=CO → O=C(O)CCS(=O)(=O)O + methane, C	-11.9	-8.5	6.2
CC(=O)CC(O)(O)C1CO1 → CC(=O)CC(=O)C1CO1 + water, O	8.9	-3.1	2.3
COC(C)(O)CC(=O)C1CO1 → CC(=O)CC(=O)C1CO1 + methanol, CO	12.0	-1.7	1.2
CC(=O)C(Cl)C(=O)C1CO1 + hydrogen chloride, Cl → CC(=O)CC(=O)C1CO1 + chlorine, ClCl	24.3	23.2	-17.0
CC(O)(C#N)CC(=O)C1CO1 → CC(=O)CC(=O)C1CO1 + hydrogen cyanide, C#N	12.7	0.8	-0.6
2-butanone, CCC(C)=O + formyloxirane, O=CC1CO1 → CC(=O)CC(=O)C1CO1 + methane, C	-9.1	-6.0	4.4
CC(O)CC(=O)C1CO1 → CC(=O)CC(=O)C1CO1 + hydrogen, [H][H]	16.0	7.0	-5.1
CC(=O)CC(=O)C1OC1Cl + hydrogen chloride, Cl → CC(=O)CC(=O)C1CO1 + chlorine, ClCl	29.1	28.7	-21.0
CC(=O)CC=O + methyloxirane, CC1CO1 → CC(=O)CC(=O)C1CO1 + methane, C	-9.3	-6.4	4.7
OCC(O)CC1CCC1 → O=C(CO)CC1CCC1 + hydrogen, [H][H]	13.3	4.6	-3.4
CC(=O)CO + methylcyclobutane, CC1CCC1 → O=C(CO)CC1CCC1 + methane, C	-2.8	-0.3	0.2
COC(O)(CO)CC1CCC1 → O=C(CO)CC1CCC1 + methanol, CO	7.6	-6.1	4.5
O=C(CO)CC1CCC1Cl + hydrogen chloride, Cl → O=C(CO)CC1CCC1 + chlorine, ClCl	32.5	31.9	-23.4
N#CC(O)(CO)CC1CCC1 → O=C(CO)CC1CCC1 + hydrogen cyanide, C#N	11.1	-0.7	0.5
CCCCCC(=O)CO → O=C(CO)CC1CCC1 + hydrogen, [H][H]	33.9	27.0	-19.8
CN=C(CO)CC1CCC1 + water, O → O=C(CO)CC1CCC1 + methylamine, CN	0.1	-1.9	1.4
O=CC(=O)CC1CCC1 + hydrogen, [H][H] → O=C(CO)CC1CCC1	-23.7	-14.8	10.8
CP(C)COC(=N)CCl + hydrogen chloride, Cl → CC(=N)OCP(C)C + chlorine, ClCl	25.9	25.2	-18.5
ethane, CC + CP(C)COC=N → CC(=N)OCP(C)C + methane, C	-8.7	-8.2	6.0
CC(=N)OCP(C)CCl + hydrogen chloride, Cl → CC(=N)OCP(C)C + chlorine, ClCl	26.2	24.8	-18.2
CC(N)OCP(C)C → CC(=N)OCP(C)C + hydrogen, [H][H]	13.0	4.1	-3.0
CC(Cl)C=[N+]=[N-] + hydrogen chloride, Cl → CCC=[N+]=[N-] + chlorine, ClCl	31.6	30.8	-22.6
diazomethane, C=[N+]=[N-] + propane, CCC → CCC=[N+]=[N-] + methane, C	-2.5	-2.1	1.5
[N-]=[N+]=CCCCl + hydrogen chloride, Cl → CCC=[N+]=[N-] + chlorine, ClCl	28.7	28.3	-20.7
1-propanol, CCCO + nitrogen, N#N → CCC=[N+]=[N-] + water, O	57.5	56.5	-41.4
N#Cc1ncc(F)cc1[N+](=O)[O-] + water, O → N#Cc1ccc(F)cn1 + nitric acid, O[N+](=O)[O-]	20.0	18.6	-13.7
N#Cc1cc(Cl)c(F)cn1 + hydrogen chloride, Cl → N#Cc1ccc(F)cn1 + chlorine, ClCl	25.6	25.1	-18.4
N#Cc1ccc(F)c([N+](=O)[O-])n1 + water, O → N#Cc1ccc(F)cn1 + nitric acid, O[N+](=O)[O-]	20.0	18.9	-13.9
NC(=O)c1ccc(F)cn1 → N#Cc1ccc(F)cn1 + water, O	25.0	13.7	-10.0
N#Cc1ncc(F)cc1Cl + hydrogen chloride, Cl → N#Cc1ccc(F)cn1 + chlorine, ClCl	25.9	25.4	-18.6
CC(=N)OC(N)C(C)O → C=CC(N)OC(C)=N + water, O	12.7	1.3	-0.9
CC(=N)OC(N)CCCl → C=CC(N)OC(C)=N + hydrogen chloride, Cl	14.6	4.6	-3.3
C=CC(N)(Cl)OC(C)=N + hydrogen chloride, Cl → C=CC(N)OC(C)=N + chlorine, ClCl	27.8	27.1	-19.9
C=CC(N)OC(=N)CCl + hydrogen chloride, Cl → C=CC(N)OC(C)=N + chlorine, ClCl	25.8	25.3	-18.5
C=CC(N)OC=N + ethane, CC → C=CC(N)OC(C)=N + methane, C	-9.0	-8.5	6.2
propene, C=CC + CC(=N)OCN → C=CC(N)OC(C)=N + methane, C	-5.1	-2.9	2.1
C=CC(N)OC(C)N → C=CC(N)OC(C)=N + hydrogen, [H][H]	10.2	1.9	-1.4
CC(=N)OC(N)C1CC=CCC1 → C=CC(N)OC(C)=N + 1,3-butadiene, C=CC=C	41.0	26.3	-19.3
chloroethane, CCCl + COOC(C)=O → COOC(=O)CCCl + methane, C	-1.6	1.2	-0.9
C=CC(=O)OOC + hydrogen chloride, Cl → COOC(=O)CCCl	-14.3	-3.8	2.8
COOC(=O)CCO + hydrogen chloride, Cl → COOC(=O)CCCl + water, O	-3.7	-4.5	3.3
methanol, CO + O=C(O)CCCl → COOC(=O)CCCl + hydrogen, [H][H]	73.5	77.6	-56.9
COOC(=O)CC(Cl)Cl + hydrogen chloride, Cl → COOC(=O)CCCl + chlorine, ClCl	26.2	25.6	-18.8
O=C(CCCl)OOCCl + hydrogen chloride, Cl → COOC(=O)CCCl + chlorine, ClCl	29.4	28.7	-21.0
CCCCl + COOC=O → COOC(=O)CCCl + methane, C	-8.9	-6.8	5.0
CCC(=O)NO + chloromethane, CCl → O=C(CCCl)NO + methane, C	-4.4	-2.8	2.1
C=CC(=O)NO + hydrogen chloride, Cl → O=C(CCCl)NO	-14.4	-4.0	2.9
O=C(NO)C(Cl)CCl + hydrogen chloride, Cl → O=C(CCCl)NO + chlorine, ClCl	25.9	25.4	-18.6
hydroxylamine, NO + O=C(O)CCCl → O=C(CCCl)NO + water, O	-3.3	-1.4	1.0
CCCCl + O=CNO → O=C(CCCl)NO + methane, C	-9.2	-7.2	5.3
O=C(CC(Cl)Cl)NO + hydrogen chloride, Cl → O=C(CCCl)NO + chlorine, ClCl	26.2	25.7	-18.8
O=C(CCO)NO + hydrogen chloride, Cl → O=C(CCCl)NO + water, O	-4.2	-5.1	3.7
CC(Cl)c1nc(O)co1 + hydrogen chloride, Cl → CCc1nc(O)co1 + chlorine, ClCl	27.4	26.6	-19.5
ethane, CC + Cc1nc(O)co1 → CCc1nc(O)co1 + methane, C	-2.2	-1.2	0.9
CCc1nc(O)c(Cl)o1 + hydrogen chloride, Cl → CCc1nc(O)co1 + chlorine, ClCl	24.6	24.3	-17.8
CCc1nc(O)c([N+](=O)[O-])o1 + water, O → CCc1nc(O)co1 + nitric acid, O[N+](=O)[O-]	28.2	26.4	-19.3
Oc1coc(CCCl)n1 + hydrogen chloride, Cl → CCc1nc(O)co1 + chlorine, ClCl	27.7	27.5	-20.1